# Molecules in contact (computed, isolated molecules, best geometry found, against the relaxed molecules far apart, machine-learned potential, ±0.1 kcal/mol)

{"pair": "C=COCCF with CN(C)C", "binding_energy_kcal_per_mol": 4.8}
{"pair": "Cc1ccno1 with c1ccsc1", "binding_energy_kcal_per_mol": 4.0}